Torsional profiles of C=C[Si](C)(C)C, calculated (gas phase, the rest relaxed at each angle, atoms numbered as in the SMILES, hydrogens last, machine-learned potential, ±0.4 kJ/mol):

| C1-C2-Si3-C4 angle (degrees) | relative energy (kJ/mol) |
| --- | --- |
| 0 | 0 |
| 15 | 1 |
| 30 | 3 |
| 45 | 4 |
| 60 | 5 |
| 75 | 4 |
| 90 | 3 |
| 105 | 1 |
| 120 | 0 |
| 135 | 1 |
| 150 | 3 |
| 165 | 4 |
| 180 | 5 |
| 195 | 4 |
| 210 | 3 |
| 225 | 1 |
| 240 | 0 |
| 255 | 1 |
| 270 | 3 |
| 285 | 4 |
| 300 | 5 |
| 315 | 4 |
| 330 | 3 |
| 345 | 1 |